# Computed isomers (gas phase, 298.15 K, machine-learned potential, ±1.2 kJ/mol)

## C11H13NO2S

isomer: enthalpy above the lowest of these (kJ/mol)
Cc1ccc(CC(=O)/N=C/[S@](C)=O)cc1: 3.9
Cc1ccc(CC(=O)/N=C\[S@](C)=O)cc1: 0.0

## C11H11FN2O

N#C[C@](N)(C[C@H]1CO1)c1ccc(F)cc1: 4.3
N#C[C@](N)(C[C@@H]1CO1)c1ccc(F)cc1: 0.0

## C4H6N2OS

COc1csc(N)n1: 28.7
Nc1csc(CO)n1: 3.3
NCc1csc(O)n1: 0.0

## C13H15F2N3O4S2

C[C@](CC(=O)[C@@]12O[C@H]1OCCCS2)(C(N)=O)c1nsc(C(F)F)n1: 78.1
C[C@](CC(=O)[C@@]12O[C@@H]1OCCCS2)(C(N)=O)c1nsc(C(F)F)n1: 3.5
C[C@](CC(=O)[C@]12O[C@H]1OCCCS2)(C(N)=O)c1nsc(C(F)F)n1: 0.0

## C15H23NO4

OCC[C@]12CCC[C@@H]1C[C@H](CO)[C@H]2Oc1cc(O)c[nH]1: 47.2
OCC[C@]12CCC[C@H]1C[C@@H](CO)[C@@H]2Oc1cc(O)c[nH]1: 13.4
OCC[C@]12CCC[C@H]1C[C@@H](CO)[C@H]2Oc1cc(O)c[nH]1: 5.1
OCC[C@]12CCC[C@H]1C[C@H](CO)[C@@H]2Oc1cc(O)c[nH]1: 0.0

## C10H18S

CS/C(=C/C(C)(C)C)C1CC1: 7.0
CS/C(=C\C(C)(C)C)C1CC1: 0.0